**Bonds broken and formed (calculated, isolated molecules, 298.15 K, bond dissociation enthalpies in kcal/mol, from a machine-learned potential, ±0.5 kcal/mol)**

C#CCNC(=O)NS(C)(=O)=O + hydrogen fluoride (F) → fluoromethylacetylene (C#CCF) + CS(=O)(=O)NC(N)=O; broken C-N in C#CCNC(=O)NS(C)(=O)=O 83.1, F-H in hydrogen fluoride (F) 136.3; formed C-F in fluoromethylacetylene (C#CCF) 97.5, N-H in CS(=O)(=O)NC(N)=O 113.5; ΔH 219.4 - 211.0 = 8.4 kcal/mol